Computed geometry (isolated molecules, Å, at the energy minimum)

N[C@@H]1C[C@@H]2OCN[C@@]23[C@H](C=O)SCC[C@]3(N)S1, C10H17N3O2S2

Rotational constants (GHz): 0.609, 0.381, 0.289

34
N[C@@H]1C[C@@H]2OCN[C@@]23[C@H](C=O)SCC[C@]3(N)S1 C10H17N3O2S2
C 1.469 -0.981 0.940
H -0.975 -2.286 -1.107
H 1.155 -0.838 1.970
C 2.905 -0.506 0.841
C -1.743 1.926 -0.111
H -1.887 1.971 0.969
N -1.172 -0.537 1.753
S -2.177 0.244 -0.678
H -0.055 3.234 -0.167
H 1.228 1.180 -2.637
O 3.459 0.058 1.752
C 0.493 -0.243 -0.025
C -1.154 -2.163 -0.040
C -0.951 -0.689 0.321
H 3.443 -0.749 -0.091
H 2.670 0.230 -2.218
N 0.829 -0.498 -1.425
O 1.944 1.397 -0.711
H -2.536 2.888 -1.713
S 1.501 -2.760 0.569
N -2.606 2.922 -0.703
C -0.304 2.221 -0.485
H -3.573 2.746 -0.463
H 1.031 1.555 1.094
C 0.760 1.274 0.075
H -2.200 -2.420 0.154
H -0.399 -4.125 0.441
H -2.149 -0.716 1.955
H -0.981 0.408 2.062
H -0.248 2.198 -1.574
H 1.292 -1.396 -1.496
C -0.267 -3.096 0.771
C 1.707 0.589 -1.854
H -0.508 -3.036 1.829

N[C@@H]1C[C@@H]2SCSC[C@@H]2[C@@H]1S(=O)(=O)[C@@H]1CCC[C@@H](/C=N/O)C1, C14H24N2O3S3

Rotational constants (GHz): 0.331, 0.195, 0.141

46
N[C@@H]1C[C@@H]2SCSC[C@@H]2[C@@H]1S(=O)(=O)[C@@H]1CCC[C@@H](/C=N/O)C1 C14H24N2O3S3
H -1.349 -0.091 -3.420
H -1.832 2.364 1.772
H 0.289 -4.457 1.518
H -0.500 1.557 -4.899
S -2.432 0.187 2.533
C 1.229 -2.706 1.079
H -1.405 2.557 -2.777
C 0.031 1.493 -3.951
H 1.858 -0.792 0.429
N 0.054 -3.568 1.098
O 1.637 -1.827 -1.944
C -1.489 -0.878 1.407
C -0.317 3.217 -0.635
H -0.293 -3.737 0.163
H -2.241 -0.122 4.894
H -0.648 4.253 -0.678
C -0.350 2.657 -3.047
S 0.441 -1.434 -1.247
H 1.096 1.544 -4.184
C 0.907 -1.331 0.476
H 1.227 -0.289 3.277
C -0.298 0.156 -3.277
H -0.848 0.779 4.271
H 1.944 1.061 -2.062
C 0.009 -0.613 1.502
H -0.905 0.450 -1.199
C 1.063 1.259 -1.450
C 1.565 -2.297 2.514
S -0.565 -1.585 4.106
H 2.607 -1.985 2.578
H 0.289 -0.640 -3.737
C -1.511 -0.066 4.091
O -1.525 3.104 1.221
H -1.718 -1.918 1.610
H 0.148 0.463 1.402
H -1.877 -0.628 0.421
H 1.360 3.329 -1.911
C 0.511 2.660 -1.756
H 1.425 -3.131 3.202
H 2.094 -3.143 0.573
N -0.702 2.453 0.307
C -0.002 0.216 -1.762
H 1.367 1.219 -0.406
O -0.741 -2.247 -1.383
C 0.641 -1.101 2.847
H -0.247 3.610 -3.565

N[C@@H]1C[C@@H]2SCSC[C@@H]2[C@@H]1S(=O)(=O)[C@H]1CCC[C@H](/C=N/O)C1, C14H24N2O3S3

Rotational constants (GHz): 0.459, 0.132, 0.113

46
N[C@@H]1C[C@@H]2SCSC[C@@H]2[C@@H]1S(=O)(=O)[C@H]1CCC[C@H](/C=N/O)C1 C14H24N2O3S3
S 5.125 1.250 -0.196
C 1.005 -1.397 0.294
C 3.402 1.015 0.292
N -2.862 -1.803 -0.253
S 4.526 -1.703 0.216
O 0.477 2.490 -0.504
C 5.691 -0.478 -0.374
H 1.462 -2.486 -1.508
H 0.610 -0.118 -1.376
O 0.724 1.446 1.733
H 5.909 -0.673 -1.423
C -3.664 1.575 1.218
H -3.785 0.632 1.759
C -3.786 -0.976 -0.541
C -1.419 0.883 0.368
H -4.829 -1.277 -0.447
H 2.717 0.698 -1.681
C 1.958 -2.216 -0.575
H -5.303 1.171 -0.136
H -2.058 2.912 0.681
C 2.626 0.183 -0.725
H 6.602 -0.605 0.206
H 2.420 -1.407 1.768
H 3.352 0.600 1.294
C -1.983 0.730 -1.042
C 1.123 -0.031 -0.415
H 3.004 2.028 0.330
H 3.508 -1.440 -1.901
C -2.184 1.940 1.167
H -2.625 -3.547 0.369
H -1.450 -0.071 0.899
C -4.247 1.445 -0.183
H -3.851 0.469 -2.046
H 2.260 -3.136 -0.076
H -4.209 2.334 1.780
H 1.033 -0.692 2.216
H -1.462 -0.056 -1.587
S 0.307 1.350 0.357
C -3.479 0.412 -1.018
H -0.018 -1.767 0.209
C 3.148 -1.284 -0.885
O -3.405 -3.033 0.145
N 1.412 -1.469 1.688
H -1.830 1.670 -1.577
H -1.766 2.017 2.169
H -4.188 2.410 -0.691

N[C@@H]1C[C@@H]2SCSC[C@@H]2[C@H]1S(=O)(=O)[C@@H]1CCC[C@@H](/C=N\O)C1, C14H24N2O3S3

Rotational constants (GHz): 0.369, 0.146, 0.120

46
N[C@@H]1C[C@@H]2SCSC[C@@H]2[C@H]1S(=O)(=O)[C@@H]1CCC[C@@H](/C=N\O)C1 C14H24N2O3S3
C 0.103 1.326 1.572
H -3.298 1.957 2.971
H -1.245 -0.990 0.825
H -2.931 -0.979 2.519
H -1.687 2.025 0.606
C 1.925 -1.557 0.026
O -1.727 1.177 -1.929
H 2.250 -0.978 -4.228
H -5.821 -0.138 1.011
H -0.468 -1.184 -4.638
H 0.784 0.473 1.526
C 1.783 -0.364 -0.909
H -1.735 0.301 4.331
C -1.040 1.139 0.580
C 2.710 -0.469 -2.147
H -0.676 -0.682 3.337
H -1.452 -0.521 -3.523
H 4.621 0.226 -0.225
N -0.613 -1.078 -3.641
C 1.834 -1.091 -3.228
H 5.573 -1.243 0.035
H -1.063 2.337 3.066
C -3.499 1.038 2.434
C -1.876 -0.099 0.887
H -2.684 -0.205 0.167
C -2.443 -0.024 2.315
S 4.211 -1.447 -1.884
H 2.014 0.548 -0.361
H 1.107 -1.588 0.746
S 3.428 -1.471 1.032
O -4.908 -0.228 1.294
C -0.467 1.425 2.985
H 0.622 0.659 -3.441
H 0.675 2.217 1.317
S -0.527 1.209 -1.132
C 0.364 -0.289 -1.519
H -0.264 -1.125 -1.204
H 0.348 1.522 3.702
N -4.688 0.980 1.971
C -1.317 0.204 3.327
O 0.381 2.315 -1.273
C 4.589 -0.862 -0.229
H 3.001 0.539 -2.447
C 0.508 -0.362 -3.054
H 1.912 -2.490 -0.539
H 1.685 -2.155 -3.031

N[C@@H]1CC[C@](B(O)O)(C(F)(F)F)CO1, C6H11BF3NO3

Rotational constants (GHz): 1.037, 0.551, 0.469

25
N[C@@H]1CC[C@](B(O)O)(C(F)(F)F)CO1 C6H11BF3NO3
H 1.801 -2.957 -1.888
H 1.202 0.411 1.426
H 0.464 -3.384 -1.056
O 0.593 3.175 0.000
H -0.338 -0.027 2.128
C 1.180 -1.574 -0.563
H -1.718 2.262 1.900
C -1.912 0.425 -0.032
H 1.132 -2.001 1.527
H 1.098 2.811 -0.725
O -1.054 2.858 1.552
H 2.165 -1.091 -0.508
H -0.238 0.973 -2.058
B -0.318 2.329 0.547
F -2.158 -0.816 -0.451
C 0.241 -0.064 1.206
C -0.444 0.779 0.105
N 1.361 -2.924 -0.979
H -0.437 -2.067 0.728
F -2.526 1.253 -0.892
C 0.280 0.507 -1.221
C 0.498 -1.510 0.789
H 1.289 0.940 -1.152
O 0.403 -0.860 -1.535
F -2.564 0.550 1.150

N[C@@H]1CC[C@H](B(O)O)c2nnc(C(=O)c3ncncn3)nc21, C11H12BN7O3

Rotational constants (GHz): 0.580, 0.163, 0.145

34
N[C@@H]1CC[C@H](B(O)O)c2nnc(C(=O)c3ncncn3)nc21 C11H12BN7O3
C -4.424 1.931 2.696
N -3.380 0.246 0.923
C 0.710 0.220 0.208
C -4.394 1.061 0.635
C 2.604 -1.218 -0.722
H 1.309 -3.466 -0.701
N -3.441 1.140 3.121
O 2.847 -2.088 -3.098
N -4.951 1.933 1.472
H 3.345 -1.702 -0.074
H 1.727 2.061 0.100
H 2.448 1.917 -2.204
C 1.144 1.437 -0.586
B 2.328 -2.308 -1.860
N -0.358 0.327 0.979
C -0.720 -0.779 1.636
H -0.605 2.436 -0.310
O -1.942 -1.256 3.621
H -4.796 1.012 -0.368
O 1.632 -3.442 -1.613
H -0.489 1.718 -1.760
N -0.163 -1.978 1.541
H 2.660 -2.820 -3.691
H 3.710 0.622 -0.438
C 1.381 -1.018 0.121
H 3.875 -0.086 -2.037
N 0.900 -2.090 0.752
C -2.959 0.330 2.184
C 3.165 0.111 -1.236
C 2.050 1.020 -1.733
H 1.457 0.495 -2.490
N 0.036 2.243 -1.070
C -1.873 -0.640 2.591
H -4.835 2.631 3.410